# Conformers (calculated, gas phase, atoms numbered as in the SMILES, hydrogens last, from a machine-learned potential, ±0.1 kcal/mol)

## C#CC[C@H](O)CC(=O)Cc1ccco1

conformer: shape | energy above the lowest (kcal/mol)
1: C2-C3-C4-O5 -178°; C3-C4-O5-H19 175°; C3-C4-C6-C7 179°; C4-C6-C7-O8 -7°; C6-C7-C9-C10 -48°; hydrogen bond O5-H···O8 2.08 Å | 0.00
2: C2-C3-C4-O5 -177°; C3-C4-O5-H19 177°; C3-C4-C6-C7 -179°; C4-C6-C7-O8 -11°; C6-C7-C9-C10 42°; hydrogen bond O5-H···O8 2.07 Å | 0.06
3: C2-C3-C4-O5 -176°; C3-C4-O5-H19 177°; C3-C4-C6-C7 -179°; C4-C6-C7-O8 -11°; C6-C7-C9-C10 -66°; hydrogen bond O5-H···O8 2.08 Å | 0.17
4: C2-C3-C4-O5 -57°; C3-C4-O5-H19 53°; C3-C4-C6-C7 -68°; C4-C6-C7-O8 -5°; C6-C7-C9-C10 42° | 1.84

## CC(=O)Nc1cccc(S(=O)(=O)NCN)c1

1: C1-C2-N4-C5 179°; C2-N4-C5-C6 4°; C8-C9-S10-O11 33°; C9-S10-N13-C14 -65°; S10-N13-C14-N15 -132° | 0.00
2: C1-C2-N4-C5 -177°; C2-N4-C5-C6 1°; C8-C9-S10-O11 29°; C9-S10-N13-C14 65°; S10-N13-C14-N15 155° | 0.08
3: C1-C2-N4-C5 179°; C2-N4-C5-C6 -3°; C8-C9-S10-O11 -166°; C9-S10-N13-C14 61°; S10-N13-C14-N15 172° | 0.35
4: C1-C2-N4-C5 -175°; C2-N4-C5-C6 159°; C8-C9-S10-O11 13°; C9-S10-N13-C14 -67°; S10-N13-C14-N15 -153° | 0.59
5: C1-C2-N4-C5 -176°; C2-N4-C5-C6 -1°; C8-C9-S10-O11 174°; C9-S10-N13-C14 -83°; S10-N13-C14-N15 163° | 0.98